Calculated bonds broken and formed (isolated molecules, 298.15 K, bond dissociation enthalpies in kJ/mol, ±2 kJ/mol)

O=C(O)CC(O)C(O)F + ammonia (N) -> hydroxylamine (NO) + O=CCC(O)C(O)F; broken O-C in O=C(O)CC(O)C(O)F 463.9, N-H in ammonia (N) 448.6; formed O-N in hydroxylamine (NO) 265.9, C-H in O=CCC(O)C(O)F 376.2; ΔH 912.5 - 642.1 = 270.4 kJ/mol

CC(=O)OCCC=O + methane (C) -> CC(=O)CCOC(C)=O + hydrogen ([H][H]); broken C-H in CC(=O)OCCC=O 373.9, C-H in methane (C) 438.0; formed C-C in CC(=O)CCOC(C)=O 356.6, H-H in hydrogen ([H][H]) 435.4; ΔH 811.9 - 792.0 = 19.9 kJ/mol

FC(F)c1nnno1 + chlorine (ClCl) -> hydrogen chloride (Cl) + FC(F)(Cl)c1nnno1; broken H-C in FC(F)c1nnno1 405.9, Cl-Cl in chlorine (ClCl) 242.0; formed H-Cl in hydrogen chloride (Cl) 431.1, C-Cl in FC(F)(Cl)c1nnno1 323.1; ΔH 647.9 - 754.2 = -106.3 kJ/mol

NC=CBr + hydrogen peroxide (OO) -> NC(O)=CBr + water (O); broken C-H in NC=CBr 445.8, O-O in hydrogen peroxide (OO) 209.5; formed C-O in NC(O)=CBr 445.1, H-O in water (O) 496.4; ΔH 655.3 - 941.5 = -286.2 kJ/mol

CP(C)(=O)C[N+](=O)[O-] + chloromethane (CCl) -> nitromethane (C[N+](=O)[O-]) + CP(C)(=O)CCl; broken N-C in CP(C)(=O)C[N+](=O)[O-] 245.2, C-Cl in chloromethane (CCl) 349.7; formed N-C in nitromethane (C[N+](=O)[O-]) 253.2, C-Cl in CP(C)(=O)CCl 346.8; ΔH 594.9 - 600.0 = -5.1 kJ/mol